Vibrations, computed (isolated molecules, harmonic):

O=C(c1nnns1)[C@H](/N=C\[C@H]1C[C@H]2CC[C@@H]2CO1)C1CCCC1, C16H22N4O2S

Vibrational wavenumbers, cm⁻¹: 18, 29, 40, 40, 58, 70, 77, 104, 115, 140, 152, 192, 210, 216, 221, 243, 279, 282, 335, 356, 380, 388, 423, 465, 474, 500, 517, 523, 544, 609, 645, 652, 662, 697, 705, 744, 756, 766, 788, 810, 826, 847, 856, 861, 894, 909, 914, 927, 930, 950, 952, 960, 974, 988, 1018, 1030, 1036, 1041, 1047, 1056, 1068, 1082, 1098, 1114, 1143, 1151, 1164, 1179, 1194, 1198, 1206, 1220, 1231, 1238, 1249, 1254, 1258, 1263, 1265, 1284, 1286, 1295, 1305, 1313, 1323, 1330, 1348, 1355, 1357, 1364, 1368, 1379, 1406, 1414, 1422, 1432, 1465, 1487, 1491, 1492, 1496, 1507, 1508, 1512, 1527, 1703, 1753, 2952, 2995, 3010, 3030, 3034, 3042, 3050, 3055, 3056, 3062, 3065, 3067, 3074, 3085, 3092, 3097, 3098, 3104, 3110, 3126, 3128, 3138
Zero-point energy: 982 kJ/mol
Entropy at 298.15 K (vibrations below 60 cm^-1 counted as 60): 626.4 J/(mol K)
Rotational constants (GHz): 0.399, 0.181, 0.141

C#CCC(=O)/C(N)=C/C=C, C8H9NO

Vibrational wavenumbers, cm⁻¹: 51, 67, 109, 117, 162, 179, 286, 322, 350, 370, 409, 420, 464, 508, 623, 629, 652, 658, 680, 748, 828, 850, 923, 944, 959, 977, 1015, 1081, 1161, 1199, 1242, 1307, 1316, 1327, 1425, 1470, 1478, 1630, 1640, 1680, 1727, 2180, 3065, 3123, 3149, 3162, 3205, 3247, 3463, 3560, 3679
Zero-point energy: 394 kJ/mol
Entropy at 298.15 K (vibrations below 60 cm^-1 counted as 60): 428.2 J/(mol K)
Rotational constants (GHz): 1.598, 0.992, 0.664

FC(F)[C@]1(NOC(F)(F)F)CCO[C@H]1/N=C/c1cnsn1, C9H9F5N4O2S

Vibrational wavenumbers, cm⁻¹: 21, 25, 42, 48, 60, 78, 86, 106, 123, 150, 161, 182, 227, 243, 266, 292, 329, 354, 377, 440, 449, 478, 513, 532, 537, 590, 592, 619, 630, 665, 682, 695, 711, 729, 805, 817, 833, 858, 884, 896, 914, 949, 967, 981, 1006, 1015, 1051, 1053, 1061, 1114, 1122, 1136, 1167, 1212, 1223, 1230, 1235, 1261, 1271, 1286, 1294, 1313, 1336, 1365, 1378, 1386, 1396, 1399, 1414, 1417, 1483, 1494, 1522, 1528, 1700, 3043, 3082, 3089, 3126, 3126, 3138, 3155, 3238, 3488
Zero-point energy: 534 kJ/mol
Entropy at 298.15 K (vibrations below 60 cm^-1 counted as 60): 595.6 J/(mol K)
Rotational constants (GHz): 0.366, 0.168, 0.141

FC(F)[C@]1(NOC(F)(F)F)CCO[C@@H]1/N=C/c1cnsn1, C9H9F5N4O2S

Vibrational wavenumbers, cm⁻¹: 15, 31, 33, 50, 70, 80, 101, 112, 124, 146, 169, 181, 239, 257, 285, 288, 328, 353, 358, 424, 442, 478, 503, 534, 547, 587, 615, 619, 629, 642, 681, 706, 715, 755, 806, 817, 834, 857, 869, 896, 912, 928, 973, 983, 1007, 1012, 1037, 1058, 1072, 1097, 1120, 1142, 1167, 1177, 1222, 1224, 1246, 1264, 1273, 1294, 1300, 1314, 1325, 1352, 1368, 1378, 1386, 1399, 1414, 1430, 1490, 1511, 1523, 1530, 1701, 3042, 3069, 3090, 3113, 3139, 3147, 3148, 3241, 3476
Zero-point energy: 534 kJ/mol
Entropy at 298.15 K (vibrations below 60 cm^-1 counted as 60): 591.4 J/(mol K)
Rotational constants (GHz): 0.482, 0.144, 0.129

FC(F)[C@]1(NOC(F)(F)F)CCO[C@@H]1/N=C\c1cnsn1, C9H9F5N4O2S

Vibrational wavenumbers, cm⁻¹: 22, 32, 40, 48, 67, 72, 92, 112, 132, 151, 168, 188, 212, 232, 245, 271, 331, 356, 388, 425, 455, 474, 504, 531, 548, 575, 590, 615, 630, 677, 690, 709, 715, 769, 818, 822, 853, 874, 889, 908, 927, 934, 951, 966, 1000, 1006, 1028, 1043, 1052, 1099, 1116, 1140, 1168, 1203, 1228, 1244, 1248, 1259, 1261, 1286, 1296, 1310, 1329, 1363, 1379, 1384, 1398, 1410, 1419, 1421, 1488, 1495, 1517, 1536, 1690, 3020, 3080, 3082, 3132, 3138, 3153, 3156, 3240, 3480
Zero-point energy: 534 kJ/mol
Entropy at 298.15 K (vibrations below 60 cm^-1 counted as 60): 594.2 J/(mol K)
Rotational constants (GHz): 0.530, 0.142, 0.130

CCc1cccc(C(=O)O)c1, C9H10O2

Vibrational wavenumbers, cm⁻¹: 25, 53, 124, 165, 175, 237, 306, 345, 390, 427, 486, 527, 564, 622, 641, 708, 731, 769, 792, 830, 878, 934, 952, 995, 1002, 1019, 1070, 1094, 1120, 1125, 1185, 1194, 1254, 1274, 1332, 1346, 1361, 1390, 1413, 1482, 1496, 1504, 1514, 1523, 1635, 1659, 1797, 3038, 3047, 3088, 3119, 3120, 3171, 3191, 3198, 3225, 3779
Zero-point energy: 451 kJ/mol
Entropy at 298.15 K (vibrations below 60 cm^-1 counted as 60): 416.2 J/(mol K)
Rotational constants (GHz): 2.045, 0.703, 0.549